**Reaction enthalpies from bond strengths, calculated (gas phase, 298.15 K, bond dissociation enthalpies in kJ/mol, machine-learned potential, ±2 kJ/mol)**

CN(C)C=NCO + chlorine, ClCl -> CN(C)C=NC(O)Cl + hydrogen chloride, Cl
Broken: C-H in CN(C)C=NCO 346.8, Cl-Cl in chlorine, ClCl 242.0
Formed: C-Cl in CN(C)C=NC(O)Cl 308.0, H-Cl in hydrogen chloride, Cl 431.1
ΔH = 588.8 - 739.1 = -150.3 kJ/mol